Conformers of FCCP, calculated (gas phase, atoms numbered as in the SMILES, hydrogens last, from a machine-learned potential, ±0.1 kcal/mol)

conformer: shape | energy above the lowest (kcal/mol)
- 1: F1-C2-C3-P4 -179°; C2-C3-P4-H9 47° | 0.00
- 2: F1-C2-C3-P4 63°; C2-C3-P4-H9 49° | 1.02
- 3: F1-C2-C3-P4 179°; C2-C3-P4-H9 171° | 1.48
- 4: F1-C2-C3-P4 60°; C2-C3-P4-H9 165° | 2.41